Proton affinities (calculated, isolated molecules, 298.15 K, ±0.5 kcal/mol)

**CSCOC(=O)NCCO**

ion formed: atom | proton affinity (kcal/mol)
CSCOC(=[OH+])NCCO: O | 217.4
C[SH+]COC(=O)NCCO: S | 203.2
CSC[OH+]C(=O)NCCO: O | 200.3

**CS(=O)(=O)c1ncc(N)cn1**

CS(=O)(=O)c1ncc(N)c[nH+]1: N | 216.5
CS(=O)(=[OH+])c1ncc(N)cn1: O | 207.3
CS(=O)(=O)c1ncc([NH3+])cn1: N | 189.0

**OCCc1nncs1**

OCCc1[nH+]ncs1: N | 220.4
OCCc1n[nH+]cs1: N | 217.6

**O=[N+]([O-])c1ccc(CSSCF)cc1**

O=[N+]([O-])c1ccc(C[SH+]SCF)cc1: S | 184.2
O=[N+]([O-])c1ccc(CS[SH+]CF)cc1: S | 182.7